# Proton affinities, calculated (gas phase, 298.15 K, machine-learned potential, ±2 kJ/mol)

## COOCc1ccc(F)cc1

ion formed	atom	proton affinity (kJ/mol)
CO[OH+]Cc1ccc(F)cc1	O	786
C[OH+]OCc1ccc(F)cc1	O	779

## COOCc1ccco1

ion formed	atom	proton affinity (kJ/mol)
C[OH+]OCc1ccco1	O	794
CO[OH+]Cc1ccco1	O	787

## COOCc1cccs1

ion formed	atom	proton affinity (kJ/mol)
CO[OH+]Cc1cccs1	O	791
C[OH+]OCc1cccs1	O	789

## C#CCCOP(=O)(O)O

ion formed	atom	proton affinity (kJ/mol)
C#CCCOP(O)(O)=[OH+]	O	879
C#CCC[OH+]P(=O)(O)O	O	761
C#CCCOP(=O)(O)[OH2+]	O	759

## C#CCOP(=O)(O)O

ion formed	atom	proton affinity (kJ/mol)
C#CCOP(O)(O)=[OH+]	O	861
C#CC[OH+]P(=O)(O)O	O	738
C#CCOP(=O)(O)[OH2+]	O	733

## C=CCCOP(=O)(O)O

ion formed	atom	proton affinity (kJ/mol)
C=CCCOP(O)(O)=[OH+]	O	885
C=CCC[OH+]P(=O)(O)O	O	777
C=CCCOP(=O)(O)[OH2+]	O	761

## CC#CCOP(=O)(O)O

ion formed	atom	proton affinity (kJ/mol)
CC#CCOP(O)(O)=[OH+]	O	876
CC#CC[OH+]P(=O)(O)O	O	756
CC#CCOP(=O)(O)[OH2+]	O	751

## CC(=O)CCOP(=O)(O)O

ion formed	atom	proton affinity (kJ/mol)
CC(=O)CCOP(O)(O)=[OH+]	O	901